## Calculated bonds broken and formed (isolated molecules, 298.15 K, bond dissociation enthalpies in kcal/mol, ±0.5 kcal/mol)

C=CC(=O)OCP(C)C + C (methane) → CP(C)C + C=CC(=O)OC: ΔH 2.4 kcal/mol
  broken: P-C in C=CC(=O)OCP(C)C 71.0, C-H in C (methane) 104.7
  formed: P-C in CP(C)C 74.2, C-H in C=CC(=O)OC 99.1

NC(C=O)C(=O)OCCO + [H][H] (hydrogen) → OCCO (ethylene glycol) + NC(C=O)C=O: ΔH 10.3 kcal/mol
  broken: O-C in NC(C=O)C(=O)OCCO 101.6, H-H in [H][H] (hydrogen) 104.1
  formed: O-H in OCCO (ethylene glycol) 105.5, C-H in NC(C=O)C=O 89.9